# Tautomeric equilibria, calculated (isolated molecules, 298.15 K, machine-learned potential, ±0.3 kcal/mol)

{"tautomer_a": "C=CC(OC=N)=[N+]([O-])O", "tautomer_b": "C=CC(OC=N)[N+](=O)[O-]", "delta_h_a_to_b_kcal_per_mol": -11.4, "delta_g_a_to_b_kcal_per_mol": -11.1, "b_at_equilibrium": ">99"}
{"tautomer_a": "O=c1cccc(F)[nH]1", "tautomer_b": "Oc1cccc(F)n1", "delta_h_a_to_b_kcal_per_mol": -5.9, "delta_g_a_to_b_kcal_per_mol": -5.7, "b_at_equilibrium": ">99"}
{"tautomer_a": "NC(O)=COCBr", "tautomer_b": "NC(=O)COCBr", "delta_h_a_to_b_kcal_per_mol": -24.4, "delta_g_a_to_b_kcal_per_mol": -24.6, "b_at_equilibrium": ">99"}
{"tautomer_a": "N=C(O)COCBr", "tautomer_b": "NC(=O)COCBr", "delta_h_a_to_b_kcal_per_mol": -12.1, "delta_g_a_to_b_kcal_per_mol": -12.6, "b_at_equilibrium": ">99"}
{"tautomer_a": "C#CCOC(O)=CSC", "tautomer_b": "C#CCOC(=O)CSC", "delta_h_a_to_b_kcal_per_mol": -24.6, "delta_g_a_to_b_kcal_per_mol": -24.4, "b_at_equilibrium": ">99"}
{"tautomer_a": "OC=C1COCCCN1", "tautomer_b": "O=CC1COCCCN1", "delta_h_a_to_b_kcal_per_mol": -3.4, "delta_g_a_to_b_kcal_per_mol": -3.5, "b_at_equilibrium": ">99"}
{"tautomer_a": "N=C1CC=CN1", "tautomer_b": "Nc1ccc[nH]1", "delta_h_a_to_b_kcal_per_mol": -7.0, "delta_g_a_to_b_kcal_per_mol": -7.2, "b_at_equilibrium": ">99"}
{"tautomer_a": "NC1=NC=CC1", "tautomer_b": "Nc1ccc[nH]1", "delta_h_a_to_b_kcal_per_mol": -5.1, "delta_g_a_to_b_kcal_per_mol": -5.9, "b_at_equilibrium": ">99"}